## Proton affinities (calculated, isolated molecules, 298.15 K, ±2 kJ/mol)

### NCC1CCCC1C=O

| ion formed | atom | proton affinity (kJ/mol) |
| --- | --- | --- |
| [NH3+]CC1CCCC1C=O | N | 962 |

### NCC1CCCC1CN

| ion formed | atom | proton affinity (kJ/mol) |
| --- | --- | --- |
| NCC1CCCC1C[NH3+] | N | 1008 |

### NCC1CCCC1Cc1ccccc1

| ion formed | atom | proton affinity (kJ/mol) |
| --- | --- | --- |
| [NH3+]CC1CCCC1Cc1ccccc1 | N | 977 |

### NCC1CCCC1F

| ion formed | atom | proton affinity (kJ/mol) |
| --- | --- | --- |
| [NH3+]CC1CCCC1F | N | 940 |